# Computed heats of reaction (gas phase, 298.15 K, ±0.03 eV)

reaction	ΔH (eV)	ΔG (eV)
CP(C)C=CCS + [H][H] (hydrogen) ⇌ CP(C)CCCS	-1.207	-0.804
CP(C)C=CCS + Cl (hydrogen chloride) ⇌ CP(C)CC(Cl)CS	-0.648	-0.161
CCCOC(=O)NC[N+](=O)[O-] + O (water) ⇌ CCCOC(=O)O + NC[N+](=O)[O-]	0.294	0.219
CCCOC(=O)NC[N+](=O)[O-] + C (methane) ⇌ CC (ethane) + CCOC(=O)NC[N+](=O)[O-]	0.112	0.077
CC(=O)NN1CCOC(C2CC2)C1 + [H][H] (hydrogen) ⇌ CC(=O)NN1CCOC(C(C)C)C1	-1.619	-1.267
CC(=O)NN1CCOC(C2CC2)C1 + ClCl (chlorine) ⇌ CC(=O)NN1CCOC(C2CC2)C1Cl + Cl (hydrogen chloride)	-1.314	-1.267
COP(OC)OCc1ccc(F)cc1 + C (methane) ⇌ COP(OC)OC (trimethyl phosphite) + Cc1ccc(F)cc1	0.227	0.048
COP(OC)OCc1ccc(F)cc1 + ClCl (chlorine) ⇌ COP(OC)OCc1ccc(F)cc1Cl + Cl (hydrogen chloride)	-1.238	-1.222
CC(C)CC(O)CC(F)(F)F + C (methane) ⇌ CCC(C)C + OCCC(F)(F)F	0.271	0.147
CC(C)CC(O)CC(F)(F)F ⇌ CC(C)C=CCC(F)(F)F + O (water)	0.395	-0.128
CC(=O)NCC(=O)Nc1cccc(Cl)c1 + ClCl (chlorine) ⇌ O=C(CCl)NCC(=O)Nc1cccc(Cl)c1 + Cl (hydrogen chloride)	-1.131	-1.071
CC(=O)NCC(=O)Nc1cccc(Cl)c1 + O (water) ⇌ CC(=O)NCC(=O)O + Nc1cccc(Cl)c1	0.188	0.062